Bonds broken and formed, computed (isolated molecules, 298.15 K, bond dissociation enthalpies in kJ/mol, ±2 kJ/mol):

O=[N+]([O-])c1cnc[nH]1 + N → Nc1cnc[nH]1 + O=[NH+][O-]
Broken: C-N in O=[N+]([O-])c1cnc[nH]1 329.0, N-H in N 448.6
Formed: C-N in Nc1cnc[nH]1 454.5, N-H in O=[NH+][O-] 294.5
ΔH = 777.6 - 749.0 = 28.6 kJ/mol

OCCc1cnc[nH]1 + OO → OCC(O)c1cnc[nH]1 + O
Broken: C-H in OCCc1cnc[nH]1 363.6, O-O in OO 209.5
Formed: C-O in OCC(O)c1cnc[nH]1 346.8, H-O in O 496.4
ΔH = 573.1 - 843.2 = -270.1 kJ/mol

Sc1cnc[nH]1 + N → Nc1ncc(S)[nH]1 + [H][H]
Broken: C-H in Sc1cnc[nH]1 486.2, N-H in N 448.6
Formed: C-N in Nc1ncc(S)[nH]1 460.3, H-H in [H][H] 435.4
ΔH = 934.8 - 895.7 = 39.1 kJ/mol

C#Cc1ccc(-c2ccccc2)[nH]1 + Br → Brc1ccccc1 + C#Cc1ccc[nH]1
Broken: C-C in C#Cc1ccc(-c2ccccc2)[nH]1 529.4, Br-H in Br 364.7
Formed: C-Br in Brc1ccccc1 343.3, C-H in C#Cc1ccc[nH]1 501.4
ΔH = 894.1 - 844.7 = 49.4 kJ/mol